**Acidities, calculated (isolated molecules, 298.15 K, machine-learned potential, ±1.9 kJ/mol)**

COC(=O)CNCCO

ion formed: atom, deprotonation enthalpy (kJ/mol)
COC(=O)[CH-]NCCO: C, 1504
COC(=O)CNCC[O-]: O, 1549
COC(=O)C[N-]CCO: N, 1571

COC(=O)CNCF

COC(=O)[CH-]NCF: C, 1536

COC(=O)CNCN

COC(=O)[CH-]NCN: C, 1541
COC(=O)C[N-]CN: N, 1594
COC(=O)CNC[NH-]: N, 1617

COCNCC(C)=O

COCN[CH-]C(C)=O: C, 1515
[CH2-]C(=O)CNCOC: C, 1516
COC[N-]CC(C)=O: N, 1565

COCNCC(C)C

COC[N-]CC(C)C: N, 1588

COCNCC=O

COCN[CH-]C=O: C, 1500
COC[N-]CC=O: N, 1563

COCNCN

COC[N-]CN: N, 1576
COCNC[NH-]: N, 1632

COCNCN(C)C

COC[N-]CN(C)C: N, 1584

COCNCNC(C)=O

COCNC[N-]C(C)=O: N, 1489
COC[N-]CNC(C)=O: N, 1546
[CH2-]C(=O)NCNCOC: C, 1551

COCNCS

COCNC[S-]: S, 1466